Electron affinities of radicals, calculated (gas phase, 298.15 K, ±0.4 kcal/mol)

radical: anion, electron affinity (kcal/mol)
CCN[CH]C#N: CCN[CH-]C#N, 22.5
CC[N]CC#N: CC[N-]CC#N, 35.7
O=CC(=O)[CH]O: O=CC(=O)[CH-]O, 49.3
[O]N=Cn1ccnc1: [O-]N=Cn1ccnc1, 53.0
[CH2]S(=O)(=O)c1ccc2ccc(SC)cc2n1: [CH2-]S(=O)(=O)c1ccc2ccc(SC)cc2n1, 57.6
[O]CC(=O)C=O: O=CC(=O)C[O-], 65.7